# Conformers, computed (isolated molecules, atoms numbered as in the SMILES, hydrogens last, ±0.004 eV)

## FC(F)(F)O/C=C/C=C\C=C/c1cccs1

conformer	shape	energy above the lowest (eV)
1	F1-C2-O5-C6 180°; C2-O5-C6-C7 -177°; C6-C7-C8-C9 -179°; C8-C9-C10-C11 -172°; C10-C11-C12-C13 -170°	0.000
2	F1-C2-O5-C6 59°; C2-O5-C6-C7 -176°; C6-C7-C8-C9 -178°; C8-C9-C10-C11 -172°; C10-C11-C12-C13 33°	0.019
3	F1-C2-O5-C6 -60°; C2-O5-C6-C7 -2°; C6-C7-C8-C9 178°; C8-C9-C10-C11 172°; C10-C11-C12-C13 -33°	0.072
4	F1-C2-O5-C6 59°; C2-O5-C6-C7 -169°; C6-C7-C8-C9 36°; C8-C9-C10-C11 -167°; C10-C11-C12-C13 29°	0.116

## O=C(CCF)CB(O)O

conformer	shape	energy above the lowest (eV)
1	O1-C2-C3-C4 0°; C2-C3-C4-F5 -180°; O1-C2-C6-B7 38°; C2-C6-B7-O8 -26°; C6-B7-O8-H16 3°; hydrogen bond O8-H···O1 1.93 Å	0.000
2	O1-C2-C3-C4 8°; C2-C3-C4-F5 -178°; O1-C2-C6-B7 -95°; C2-C6-B7-O8 -31°; C6-B7-O8-H16 -180°	0.158
3	O1-C2-C3-C4 6°; C2-C3-C4-F5 180°; O1-C2-C6-B7 -94°; C2-C6-B7-O8 160°; C6-B7-O8-H16 179°	0.266

## OCCc1ccco1 (2-(2-hydroxyethyl)furan)

conformer	shape	energy above the lowest (eV)
1	H9-O1-C2-C3 55°; O1-C2-C3-C4 -63°; C2-C3-C4-C5 102°	0.000
2	H9-O1-C2-C3 -53°; O1-C2-C3-C4 71°; C2-C3-C4-C5 118°	0.013
3	H9-O1-C2-C3 -178°; O1-C2-C3-C4 -179°; C2-C3-C4-C5 108°	0.059
4	H9-O1-C2-C3 -71°; O1-C2-C3-C4 -179°; C2-C3-C4-C5 108°	0.063
5	H9-O1-C2-C3 67°; O1-C2-C3-C4 176°; C2-C3-C4-C5 109°	0.069